Calculated vibrations of CS(=O)(=O)c1[nH]ncc1S(=O)(=O)CF, C5H7FN2O4S2 (isolated molecules, harmonic)

Frequencies (harmonic, cm-1): 54, 65, 77, 118, 141, 154, 181, 203, 219, 270, 280, 290, 335, 350, 375, 412, 492, 516, 546, 556, 586, 640, 690, 721, 785, 804, 905, 951, 965, 987, 993, 1085, 1111, 1123, 1176, 1190, 1211, 1252, 1290, 1353, 1359, 1364, 1383, 1397, 1423, 1454, 1470, 1479, 1481, 1557, 3057, 3072, 3156, 3164, 3182, 3276, 3625
Zero-point energy: 89.1 kcal/mol
Entropy at 298.15 K (vibrations below 60 cm^-1 counted as 60): 486.8 J/(mol K)
Rotational constants (GHz): 0.841, 0.483, 0.404